Bond dissociation enthalpies (computed, isolated molecules, 298.15 K, from a machine-learned potential, ±2 kJ/mol)

CC(=O)CSSCCF:

| bond | radicals formed | bond dissociation enthalpy (kJ/mol) |
| --- | --- | --- |
| C-C | [CH3] + O=[C]CSSCCF | 354 |
| C-C | C[C]=O + [CH2]SSCCF | 322 |
| C-S | [CH2]C(C)=O + FCCS[S] | 221 |
| S-S | CC(=O)C[S] + FCC[S] | 276 |
| C-S | CC(=O)CS[S] + [CH2]CF | 253 |
| C-C | [CH2]SSCC(C)=O + [CH2]F | 361 |
| C-F | [CH2]CSSCC(C)=O + [F] | 464 |
| C-H | [CH2]C(=O)CSSCCF + [H] | 402 |
| C-H | CC(=O)[CH]SSCCF + [H] | 365 |
| C-H | CC(=O)CSS[CH]CF + [H] | 398 |
| C-H | CC(=O)CSSC[CH]F + [H] | 410 |

CC(=O)NCSSCN:

| bond | radicals formed | bond dissociation enthalpy (kJ/mol) |
| --- | --- | --- |
| C-C | [CH3] + NCSSCN[C]=O | 375 |
| C-N | C[C]=O + [NH]CSSCN | 403 |
| C-N | CC([NH])=O + [CH2]SSCN | 380 |
| C-S | [CH2]NC(C)=O + NCS[S] | 225 |
| S-S | CC(=O)NC[S] + NC[S] | 286 |
| C-S | CC(=O)NCS[S] + [CH2]N | 231 |
| C-N | [CH2]SSCNC(C)=O + [NH2] | 347 |
| C-H | [CH2]C(=O)NCSSCN + [H] | 411 |
| N-H | CC(=O)[N]CSSCN + [H] | 445 |
| C-H | CC(=O)N[CH]SSCN + [H] | 366 |
| C-H | CC(=O)NCSS[CH]N + [H] | 350 |
| N-H | CC(=O)NCSSC[NH] + [H] | 420 |

CCCSSCC(=O)O:

| bond | radicals formed | bond dissociation enthalpy (kJ/mol) |
| --- | --- | --- |
| C-C | [CH3] + [CH2]CSSCC(=O)O | 372 |
| C-C | [CH2]C + [CH2]SSCC(=O)O | 354 |
| C-S | [CH2]CC + O=C(O)CS[S] | 258 |
| S-S | CCC[S] + O=C(O)C[S] | 280 |
| C-S | CCCS[S] + [CH2]C(=O)O | 222 |
| C-C | [CH2]SSCCC + O=[C]O | 356 |
| C-O | CCCSSC[C]=O + [OH] | 451 |
| C-H | [CH2]CCSSCC(=O)O + [H] | 425 |
| C-H | C[CH]CSSCC(=O)O + [H] | 407 |
| C-H | CC[CH]SSCC(=O)O + [H] | 397 |
| C-H | CCCSS[CH]C(=O)O + [H] | 367 |
| O-H | CCCSSCC([O])=O + [H] | 455 |

CCCSSCC(F)F:

| bond | radicals formed | bond dissociation enthalpy (kJ/mol) |
| --- | --- | --- |
| C-C | [CH3] + [CH2]CSSCC(F)F | 371 |
| C-C | [CH2]C + [CH2]SSCC(F)F | 352 |
| C-S | [CH2]CC + FC(F)CS[S] | 253 |
| S-S | CCC[S] + FC(F)C[S] | 276 |
| C-S | CCCS[S] + [CH2]C(F)F | 249 |
| C-C | [CH2]SSCCC + F[CH]F | 371 |
| C-F | CCCSSC[CH]F + [F] | 499 |
| C-H | [CH2]CCSSCC(F)F + [H] | 426 |
| C-H | C[CH]CSSCC(F)F + [H] | 406 |
| C-H | CC[CH]SSCC(F)F + [H] | 395 |
| C-H | CCCSS[CH]C(F)F + [H] | 401 |
| C-H | CCCSSC[C](F)F + [H] | 423 |

CCCSSCCC#N:

| bond | radicals formed | bond dissociation enthalpy (kJ/mol) |
| --- | --- | --- |
| C-C | [CH3] + [CH2]CSSCCC#N | 373 |
| C-C | [CH2]C + [CH2]SSCCC#N | 353 |
| C-S | [CH2]CC + N#CCCS[S] | 254 |
| S-S | CCC[S] + N#CCC[S] | 280 |
| C-S | CCCS[S] + [CH2]CC#N | 250 |
| C-C | [CH2]SSCCC + [CH2]C#N | 325 |
| C-C | [CH2]CSSCCC + [C]#N | 500 |
| C-H | [CH2]CCSSCCC#N + [H] | 425 |
| C-H | C[CH]CSSCCC#N + [H] | 406 |
| C-H | CC[CH]SSCCC#N + [H] | 397 |
| C-H | CCCSS[CH]CC#N + [H] | 397 |
| C-H | CCCSSC[CH]C#N + [H] | 388 |

CCSSC:

| bond | radicals formed | bond dissociation enthalpy (kJ/mol) |
| --- | --- | --- |
| C-C | [CH3] + [CH2]SSC | 353 |
| C-S | [CH2]C + CS[S] | 246 |
| S-S | CC[S] + C[S] | 271 |
| C-S | CCS[S] + [CH3] | 244 |
| C-H | [CH2]CSSC + [H] | 420 |
| C-H | C[CH]SSC + [H] | 394 |
| C-H | [CH2]SSCC + [H] | 398 |

CCSSCC(=O)O:

| bond | radicals formed | bond dissociation enthalpy (kJ/mol) |
| --- | --- | --- |
| C-C | [CH3] + [CH2]SSCC(=O)O | 357 |
| C-S | [CH2]C + O=C(O)CS[S] | 255 |
| S-S | CC[S] + O=C(O)C[S] | 280 |
| C-S | CCS[S] + [CH2]C(=O)O | 222 |
| C-C | [CH2]SSCC + O=[C]O | 356 |
| C-O | CCSSC[C]=O + [OH] | 451 |
| C-H | [CH2]CSSCC(=O)O + [H] | 421 |
| C-H | C[CH]SSCC(=O)O + [H] | 398 |
| C-H | CCSS[CH]C(=O)O + [H] | 366 |
| O-H | CCSSCC([O])=O + [H] | 454 |

CCSSC[SiH3]:

| bond | radicals formed | bond dissociation enthalpy (kJ/mol) |
| --- | --- | --- |
| C-C | [CH3] + [CH2]SSC[SiH3] | 353 |
| C-S | [CH2]C + [SiH3]CS[S] | 245 |
| S-S | CC[S] + [SiH3]C[S] | 265 |
| C-S | CCS[S] + [CH2][SiH3] | 235 |
| C-Si | [CH2]SSCC + [SiH3] | 336 |
| C-H | [CH2]CSSC[SiH3] + [H] | 420 |
| C-H | C[CH]SSC[SiH3] + [H] | 393 |
| C-H | CCSS[CH][SiH3] + [H] | 377 |
| Si-H | CCSSC[SiH2] + [H] | 384 |